## Bond dissociation enthalpies, calculated (isolated molecules, 298.15 K, machine-learned potential, ±2 kJ/mol)

### O=C(O)c1ccc2cccc([N+](=O)[O-])c2c1

bond,radicals formed,bond dissociation enthalpy (kJ/mol)
C-O,O=[C]c1ccc2cccc([N+](=O)[O-])c2c1 + [OH],459
C-C,O=[C]O + O=[N+]([O-])c1cccc2cc[c]cc12,445
O-H,[O]C(=O)c1ccc2cccc([N+](=O)[O-])c2c1 + [H],461
C-H,O=C(O)c1[c]cc2cccc([N+](=O)[O-])c2c1 + [H],481
C-H,O=C(O)c1c[c]c2cccc([N+](=O)[O-])c2c1 + [H],476
C-H,O=C(O)c1ccc2[c]ccc([N+](=O)[O-])c2c1 + [H],476
C-H,O=C(O)c1ccc2c[c]cc([N+](=O)[O-])c2c1 + [H],476
C-H,O=C(O)c1ccc2cc[c]c([N+](=O)[O-])c2c1 + [H],483
C-H,O=C(O)c1[c]c2c([N+](=O)[O-])cccc2cc1 + [H],475
C-N,O=C(O)c1ccc2ccc[c]c2c1 + O=[N+][O-],291

### O=C(O)c1ccc2ccccc2c1

bond,radicals formed,bond dissociation enthalpy (kJ/mol)
C-O,O=[C]c1ccc2ccccc2c1 + [OH],457
C-C,O=[C]O + [c]1ccc2ccccc2c1,449
O-H,[O]C(=O)c1ccc2ccccc2c1 + [H],458
C-H,O=C(O)c1[c]cc2ccccc2c1 + [H],478
C-H,O=C(O)c1c[c]c2ccccc2c1 + [H],474
C-H,O=C(O)c1ccc2[c]cccc2c1 + [H],474
C-H,O=C(O)c1ccc2c[c]ccc2c1 + [H],472
C-H,O=C(O)c1ccc2cc[c]cc2c1 + [H],473
C-H,O=C(O)c1ccc2ccc[c]c2c1 + [H],474
C-H,O=C(O)c1[c]c2ccccc2cc1 + [H],478